Reaction thermochemistry (calculated, gas phase, 298.15 K, ±4 kJ/mol):

reaction	type	reaction enthalpy (kJ/mol)	ΔG (kJ/mol)
Sc1ccncc1 + ClCl -> Sc1ccnc(Cl)c1 + Cl	chlorination of the aromatic ring	-128	-126
Sc1ccncc1 + O[N+](=O)[O-] -> O=[N+]([O-])c1cnccc1S + O	nitration of the aromatic ring with nitric acid	-108	-101
Sc1ccncc1 + ClCl -> Sc1ccncc1Cl + Cl	chlorination of the aromatic ring	-120	-118
Sc1ccncc1 + O[N+](=O)[O-] -> O=[N+]([O-])c1cc(S)ccn1 + O	nitration of the aromatic ring with nitric acid	-118	-113
c1cc(C2CC2)cc(C2CC2)n1 + [H][H] -> CC(C)c1ccnc(C2CC2)c1	opening of the three-membered ring with hydrogen	-152	-119
c1cc(C2CC2)cc(C2CC2)n1 + ClCl -> ClC1(c2ccnc(C3CC3)c2)CC1 + Cl	chlorination of a saturated carbon	-113	-110
c1cc(C2CC2)cc(C2CC2)n1 + [H][H] -> CC(C)c1cc(C2CC2)ccn1	opening of the three-membered ring with hydrogen	-149	-116
c1cc(C2CC2)cc(C2CC2)n1 + O[N+](=O)[O-] -> O=[N+]([O-])c1cc(C2CC2)cc(C2CC2)n1 + O	nitration of the aromatic ring with nitric acid	-119	-114
c1ccc(Cc2cc(C3CC3)ccn2)cc1 + [H][H] -> CC(C)c1ccnc(Cc2ccccc2)c1	opening of the three-membered ring with hydrogen	-153	-120
c1ccc(Cc2cc(C3CC3)ccn2)cc1 + ClCl -> Clc1cnc(Cc2ccccc2)cc1C1CC1 + Cl	chlorination of the aromatic ring	-117	-114
c1ccc(Cc2cc(C3CC3)ccn2)cc1 + O[N+](=O)[O-] -> O=[N+]([O-])c1cc(C2CC2)cc(Cc2ccccc2)n1 + O	nitration of the aromatic ring with nitric acid	-125	-118
c1ccc(Cc2ccnc(C3CC3)c2)cc1 + O[N+](=O)[O-] -> O=[N+]([O-])c1cc(Cc2ccccc2)cc(C2CC2)n1 + O	nitration of the aromatic ring with nitric acid	-126	-120
c1ccc(Cc2ccnc(C3CC3)c2)cc1 + [H][H] -> CCCc1cc(Cc2ccccc2)ccn1	opening of the three-membered ring with hydrogen	-144	-112
c1ccc(Cc2ccnc(C3CC3)c2)cc1 + ClCl -> Clc1ccc(Cc2ccnc(C3CC3)c2)cc1 + Cl	chlorination of the aromatic ring	-116	-113
c1ccc(Cc2ccnc(C3CC3)c2)cc1 + C -> Cc1ccccc1 + Cc1ccnc(C2CC2)c1	exchange of groups with methane	17	0
C#Cc1cc(-c2ccccc2)cc(C#C)n1 + O[N+](=O)[O-] -> C#Cc1cc(-c2ccccc2)c([N+](=O)[O-])c(C#C)n1 + O	nitration of the aromatic ring with nitric acid	-91	-87
C#Cc1cc(-c2ccccc2)cc(C#C)n1 + ClCl -> C#Cc1cc(-c2ccccc2)c(Cl)c(C#C)n1 + Cl	chlorination of the aromatic ring	-107	-106
C#Cc1cc(-c2ccccc2)cc(C#C)n1 + O[N+](=O)[O-] -> C#Cc1cc(-c2cccc([N+](=O)[O-])c2)cc(C#C)n1 + O	nitration of the aromatic ring with nitric acid	-123	-118
C#Cc1cc(Br)cc(SC)n1 + O[N+](=O)[O-] -> C#Cc1cc(Br)c([N+](=O)[O-])c(SC)n1 + O	nitration of the aromatic ring with nitric acid	-82	-77
C#Cc1cc(Br)cc(SC)n1 + C -> C#C + CSc1cc(Br)cc(C)n1	exchange of groups with methane	17	16
C#Cc1cc(Br)cc(SC)n1 + Cl -> C#Cc1cc(Cl)cc(SC)n1 + Br	exchange of bromine for chlorine	4	4
C#Cc1cc(Br)cc(SC)n1 + ClCl -> C#Cc1cc(Br)cc(SCCl)n1 + Cl	chlorination of a saturated carbon	-107	-102
C#Cc1cc(C(=O)O)cc(C=C)n1 + Br -> C#Cc1cc(C(=O)O)cc(C(C)Br)n1	addition of hydrogen bromide to the C=C bond	-65	-20
C#Cc1cc(C(=O)O)cc(C=C)n1 + [H][H] -> C=Cc1cc(C(=O)O)cc(C=C)n1	hydrogenation of the C#C bond to C=C	-186	-149
C#Cc1cc(C(=O)O)cc(C=C)n1 + O[N+](=O)[O-] -> C#Cc1cc(C(=O)O)c([N+](=O)[O-])c(C=C)n1 + O	nitration of the aromatic ring with nitric acid	-81	-75
C#Cc1cc(C(=O)O)cc(C=C)n1 + O -> C#Cc1cc(C(=O)O)cc(CCO)n1	addition of water to the C=C bond	-37	11
C#Cc1cc(C(C)(C)C)cc(NC(C)=O)n1 + O[N+](=O)[O-] -> C#Cc1cc(C(C)(C)C)c([N+](=O)[O-])c(NC(C)=O)n1 + O	nitration of the aromatic ring with nitric acid	-70	-60
C#Cc1cc(C(C)(C)C)cc(NC(C)=O)n1 + C -> C#Cc1cc(C(C)C)cc(NC(C)=O)n1 + CC	exchange of groups with methane	17	10
C#Cc1cc(C(C)(C)C)cc(NC(C)=O)n1 + ClCl -> C#Cc1cc(C(C)(C)C)cc(NC(=O)CCl)n1 + Cl	chlorination of a saturated carbon	-110	-104
C#Cc1cc(C(C)(C)C)cc(NC(C)=O)n1 + O -> C#Cc1cc(C(C)(C)C)cc(N)n1 + CC(=O)O	hydrolysis of the C(=O)-N bond	8	2
C#Cc1cc(C(C)=O)cc(C(=O)OC)n1 + ClCl -> C#Cc1cc(C(=O)CCl)cc(C(=O)OC)n1 + Cl	chlorination of a saturated carbon	-98	-94
C#Cc1cc(C(C)=O)cc(C(=O)OC)n1 + O[N+](=O)[O-] -> C#Cc1nc(C(=O)OC)cc(C(C)=O)c1[N+](=O)[O-] + O	nitration of the aromatic ring with nitric acid	-78	-72
C#Cc1cc(C(C)=O)cc(C(=O)OC)n1 + O -> C#Cc1cc(C(C)(O)O)cc(C(=O)OC)n1	hydration of the carbonyl group	-19	30
C#Cc1cc(C(C)=O)cc(C(=O)OC)n1 + O[N+](=O)[O-] -> C#Cc1cc(C(C)=O)c([N+](=O)[O-])c(C(=O)OC)n1 + O	nitration of the aromatic ring with nitric acid	-72	-66
C#Cc1cc(C(C)C)cc(C(=O)O)n1 + O[N+](=O)[O-] -> C#Cc1nc(C(=O)O)cc(C(C)C)c1[N+](=O)[O-] + O	nitration of the aromatic ring with nitric acid	-92	-87
C#Cc1cc(C(C)C)cc(C(=O)O)n1 + ClCl -> C#Cc1cc(C(C)CCl)cc(C(=O)O)n1 + Cl	chlorination of a saturated carbon	-117	-113
C#Cc1cc(C(C)C)cc(C(=O)O)n1 + CN -> C#Cc1cc(C(C)C)cc(C(=O)NC)n1 + O	condensation of the acid with methylamine	-40	-39
C#Cc1cc(C(C)C)cc(C(=O)O)n1 + C -> C#Cc1cc(C)cc(C(=O)O)n1 + CCC	exchange of groups with methane	17	7
C#Cc1cc(C(C)C)cc(OC)n1 + [H][H] -> C=Cc1cc(C(C)C)cc(OC)n1	hydrogenation of the C#C bond to C=C	-184	-147
C#Cc1cc(C(C)C)cc(OC)n1 + ClCl -> C#Cc1cc(C(C)CCl)cc(OC)n1 + Cl	chlorination of a saturated carbon	-118	-116
C#Cc1cc(C(C)C)cc(OC)n1 + ClCl -> C#Cc1cc(C(C)C)c(Cl)c(OC)n1 + Cl	chlorination of the aromatic ring	-113	-109
C#Cc1cc(C(C)C)cc(OC)n1 + ClCl -> C#Cc1nc(OC)cc(C(C)C)c1Cl + Cl	chlorination of the aromatic ring	-114	-110